Enthalpies of isomers of C14H17F4N3O (computed, isolated molecules, 298.15 K, ±0.014 eV)

isomer,ΔH relative to the lowest isomer listed (eV)
C=C(OCC)[C@]1(F)CCC[C@]1(Cc1ncncn1)C(F)(F)F,0.000
C=C(OCC)[C@]1(F)CCC[C@@]1(Cc1ncncn1)C(F)(F)F,0.054